## Proton affinities of CN(CS)C(=O)CN (calculated, gas phase, 298.15 K, ±0.02 eV)

ion formed	atom	proton affinity (eV)
CN(CS)C(=[OH+])CN	O	9.667
CN(CS)C(=O)C[NH3+]	N	9.653